**Electron affinities of radicals, computed (gas phase, 298.15 K, ±3 kJ/mol)**

| radical | anion | electron affinity (kJ/mol) |
| --- | --- | --- |
| COC(=O)[C]1C2C(Oc3ccccc3)C12 | COC(=O)[C-]1C2C(Oc3ccccc3)C12 | 155 |